**Calculated conformers of CCCC(O)(O)C#N (gas phase, atoms numbered as in the SMILES, hydrogens last, ±0.4 kJ/mol)**

conformer,shape,relative energy (kJ/mol)
1,C1-C2-C3-C4 180°; C2-C3-C4-O5 59°; C3-C4-O5-H16 179°; C3-C4-O6-H17 -54°,0.00
2,C1-C2-C3-C4 180°; C2-C3-C4-O5 179°; C3-C4-O5-H16 -179°; C3-C4-O6-H17 -56°,0.64
3,C1-C2-C3-C4 -178°; C2-C3-C4-O5 62°; C3-C4-O5-H16 -180°; C3-C4-O6-H17 55°,2.39
4,C1-C2-C3-C4 -179°; C2-C3-C4-O5 -59°; C3-C4-O5-H16 169°; C3-C4-O6-H17 -170°,4.81
5,C1-C2-C3-C4 180°; C2-C3-C4-O5 61°; C3-C4-O5-H16 167°; C3-C4-O6-H17 -169°,7.06